Computed reaction enthalpies from bond strengths (isolated molecules, 298.15 K, bond dissociation enthalpies in kJ/mol, ±1.9 kJ/mol)

N#CCC(=O)F + F -> N#CCF + O=CF
Broken: C-C in N#CCC(=O)F 346.2, F-H in F 570.3
Formed: C-F in N#CCF 412.9, C-H in O=CF 423.3
ΔH = 916.5 - 836.2 = 80.3 kJ/mol

CC1CCCN1 + C -> CC1CCC(C)N1 + [H][H]
Broken: C-H in CC1CCCN1 378.9, C-H in C 438.0
Formed: C-C in CC1CCC(C)N1 344.4, H-H in [H][H] 435.4
ΔH = 816.9 - 779.8 = 37.1 kJ/mol

C=C(C)C1NC1OC + F -> COC1NC1F + C=CC
Broken: C-C in C=C(C)C1NC1OC 440.0, F-H in F 570.3
Formed: C-F in COC1NC1F 500.1, C-H in C=CC 450.4
ΔH = 1010.3 - 950.5 = 59.8 kJ/mol

CC(=O)OCC#CCO + C -> CO + CC#CCOC(C)=O
Broken: O-C in CC(=O)OCC#CCO 338.6, C-H in C 438.0
Formed: O-C in CO 384.1, C-H in CC#CCOC(C)=O 382.2
ΔH = 776.6 - 766.3 = 10.3 kJ/mol